**Isomers (calculated, isolated molecules, 298.15 K)**

C10H12O2S (±1 kJ/mol):

| isomer | relative enthalpy (kJ/mol) |
| --- | --- |
| CS(=O)(=O)C/C=C/c1ccccc1 | 0 |
| CS(=O)(=O)C/C=C\c1ccccc1 | 7 |

C14H19N5O3S2 (±1.4 kJ/mol):

| isomer | relative enthalpy (kJ/mol) |
| --- | --- |
| NS(=O)(=O)[C@H]1C[C@H]([C@H](O)c2cscn2)NC[C@@H]1Nc1cccnc1 | 0 |
| NS(=O)(=O)[C@H]1C[C@H]([C@H](O)c2cscn2)NC[C@H]1Nc1cccnc1 | 6 |
| NS(=O)(=O)[C@H]1C[C@H]([C@@H](O)c2cscn2)NC[C@@H]1Nc1cccnc1 | 8 |
| NS(=O)(=O)[C@H]1C[C@H]([C@@H](O)c2cscn2)NC[C@H]1Nc1cccnc1 | 8 |

C15H20O (±1.1 kJ/mol):

| isomer | relative enthalpy (kJ/mol) |
| --- | --- |
| C=C(C)[C@@H]1CC[C@@H](Oc2ccccc2)CC1 | 0 |
| C=C(C)[C@@H]1CC[C@H](Oc2ccccc2)CC1 | 7 |

C10H12ClN5O3 (±3 kJ/mol):

| isomer | relative enthalpy (kJ/mol) |
| --- | --- |
| N#C[C@H]1[C@H](CNC(=O)O)N(Cc2ccon2)N[C@H]1Cl | 0 |
| C[C@H](N)O[C@H](N)c1ccnc2c([N+](=O)[O-])[nH]c(Cl)c12 | 125 |

C14H26N4S (±1.2 kJ/mol):

| isomer | relative enthalpy (kJ/mol) |
| --- | --- |
| Cc1nc(CN[C@]2(CN)CCC[C@@H](CN)[C@H]2C)cs1 | 0 |
| Cc1nc(CN[C@]2(CN)CCC[C@H](CN)[C@@H]2C)cs1 | 3 |
| Cc1nc(CN[C@]2(CN)CCC[C@@H](CN)[C@@H]2C)cs1 | 8 |
| Cc1nc(CN[C@]2(CN)CCC[C@H](CN)[C@H]2C)cs1 | 11 |

C12H19FO (±1 kJ/mol):

| isomer | relative enthalpy (kJ/mol) |
| --- | --- |
| C#C[C@H]1CCC[C@@H](F)[C@H](CCO)CC1 | 0 |
| C#C[C@H]1CCC[C@H](F)[C@@H](CCO)CC1 | 5 |
| C#C[C@H]1CCC[C@@H](F)[C@@H](CCO)CC1 | 6 |
| C#C[C@H]1CCC[C@H](F)[C@H](CCO)CC1 | 7 |

C6H11NO2S (±0.8 kJ/mol):

| isomer | relative enthalpy (kJ/mol) |
| --- | --- |
| CN(C)CC(=O)/C=C(\O)S | 0 |
| CN(C)CC(=O)/C=C(/O)S | 27 |

C10H17NOS (±1 kJ/mol):

| isomer | relative enthalpy (kJ/mol) |
| --- | --- |
| C#C[C@H]1C[C@@H](CO)[C@H](C(C)(C)N)S1 | 0 |
| C#C[C@H]1C[C@H](CO)[C@H](C(C)(C)N)S1 | 3 |
| C#C[C@H]1C[C@@H](CO)[C@@H](C(C)(C)N)S1 | 5 |
| C#C[C@H]1C[C@H](CO)[C@@H](C(C)(C)N)S1 | 10 |